Computed positions (nm), relaxed molecules. Atoms in the order of the SMILES, hydrogens last

{"atoms": ["O", "C", "C", "N", "C", "O", "C", "C", "O", "O", "H", "H", "H", "H", "H", "H", "H"],
 "positions": [[-0.1491, 0.0246, 0.2241], [-0.0429, -0.0318, 0.23], [0.0654, -0.0212, 0.1253], [0.0317, 0.0633, 0.0143], [0.1048, 0.1744, -0.0143], [0.0874, 0.2459, -0.1105], [-0.072, 0.0232, -0.0769], [-0.0302, -0.0939, -0.1628], [0.0742, -0.153, -0.1551], [-0.1274, -0.1258, -0.2498], [-0.018, -0.0981, 0.3147], [0.1551, 0.0176, 0.1742], [0.0905, -0.1224, 0.0916], [0.1827, 0.1937, 0.0609], [-0.1629, -0.0029, -0.0229], [-0.0943, 0.1076, -0.1418], [-0.0952, -0.201, -0.3012]]}

Bonds of each atom but hydrogen, with their lengths:
O1: C2 0.1204
C2: O1 0.1204, C3 0.1510, H11 0.1104
C3: C2 0.1510, N4 0.1435, H12 0.1093, H13 0.1096
N4: C3 0.1435, C5 0.1360, C7 0.1438
C5: N4 0.1360, O6 0.1211, H14 0.1100
O6: C5 0.1211
C7: N4 0.1438, C8 0.1511, H15 0.1089, H16 0.1088
C8: C7 0.1511, O9 0.1202, O10 0.1343
O9: C8 0.1202
O10: C8 0.1343, H17 0.0966

Double bonds: O1=C2, C5=O6, C8=O9

SMILES: O=CCN(C=O)CC(=O)O


{"atoms": ["N", "C", "C", "C", "C", "C", "N", "C", "O", "C", "C", "C", "C", "C", "C", "H", "H", "H", "H", "H", "H", "H", "H", "H", "H", "H", "H", "H", "H"],
 "positions": [[-0.4363, -0.2209, -0.1358], [-0.3171, -0.1682, -0.086], [-0.2005, -0.2448, -0.0839], [-0.084, -0.1938, -0.0282], [-0.08, -0.0658, 0.0262], [0.0481, -0.0102, 0.0801], [0.0366, 0.0788, 0.196], [0.0975, 0.1864, 0.1381], [0.1275, 0.2954, 0.1797], [0.1127, 0.1109, 0.0047], [0.2521, 0.093, -0.0472], [0.3496, 0.2071, -0.041], [0.3681, 0.0874, 0.0483], [-0.1969, 0.0103, 0.0244], [-0.3139, -0.0399, -0.0305], [-0.4241, -0.294, -0.2039], [-0.5021, -0.1518, -0.1677], [-0.2016, -0.3449, -0.1252], [0.0054, -0.255, -0.0273], [0.1208, -0.0901, 0.0959], [0.005, 0.0629, 0.2904], [0.0459, 0.1507, -0.0717], [0.2592, 0.0289, -0.1341], [0.3155, 0.298, 0.0062], [0.4176, 0.2196, -0.1238], [0.4485, 0.0189, 0.0261], [0.3474, 0.1013, 0.1535], [-0.1966, 0.1098, 0.0671], [-0.404, 0.0202, -0.0302]]}

Bonds of each atom but hydrogen, with their lengths:
N1: C2 0.1395, H16 0.1006, H17 0.1006
C2: N1 0.1395, C3 0.1395, C15 0.1398
C3: C2 0.1395, C4 0.1388, H18 0.1083
C4: C3 0.1388, C5 0.1391, H19 0.1083
C5: C4 0.1391, C6 0.1497, C14 0.1395
C6: C5 0.1497, N7 0.1466, C10 0.1566, H20 0.1092
N7: C6 0.1466, C8 0.1365, H21 0.1008
C8: N7 0.1365, O9 0.1205, C10 0.1540
O9: C8 0.1205
C10: C6 0.1566, C8 0.1540, C11 0.1498, H22 0.1090
C11: C10 0.1498, C12 0.1502, C13 0.1504, H23 0.1082
C12: C11 0.1502, C13 0.1505, H24 0.1080, H25 0.1079
C13: C11 0.1504, C12 0.1505, H26 0.1079, H27 0.1081
C14: C5 0.1395, C15 0.1386, H28 0.1083
C15: C2 0.1398, C14 0.1386, H29 0.1083

Double bond: C8=O9
Aromatic bonds: C2:C3, C2:C15, C3:C4, C4:C5, C5:C14, C14:C15

SMILES: Nc1ccc([C@@H]2NC(=O)[C@H]2C2CC2)cc1


{"atoms": ["C", "C", "O", "N", "C", "C", "Cl", "H", "H", "H", "H", "H", "H", "H", "H"],
 "positions": [[-0.2365, -0.0188, -0.0446], [-0.1101, -0.0104, 0.037], [-0.1061, 0.0442, 0.1459], [0.0001, -0.0679, -0.0185], [0.1295, -0.052, 0.0436], [0.1903, 0.0845, 0.0191], [0.2215, 0.1093, -0.1553], [-0.3186, -0.046, 0.0212], [-0.2577, 0.0799, -0.0855], [-0.2295, -0.0903, -0.1262], [-0.0036, -0.0957, -0.1149], [0.1168, -0.0646, 0.151], [0.1958, -0.1299, 0.0064], [0.1226, 0.1631, 0.0511], [0.2856, 0.0946, 0.0701]]}

Bonds of each atom but hydrogen, with their lengths:
C1: C2 0.1507, H8 0.1087, H9 0.1089, H10 0.1087
C2: C1 0.1507, O3 0.1219, N4 0.1361
O3: C2 0.1219
N4: C2 0.1361, C5 0.1444, H11 0.1004
C5: N4 0.1444, C6 0.1514, H12 0.1089, H13 0.1088
C6: C5 0.1514, Cl7 0.1789, H14 0.1086, H15 0.1086
Cl7: C6 0.1789

Double bond: C2=O3

SMILES: CC(=O)NCCCl


{"atoms": ["N", "C", "C", "C", "N", "C", "O", "C", "C", "C", "C", "C", "S", "H", "H", "H", "H", "H", "H", "H", "H"],
 "positions": [[0.0012, 0.3707, 0.2269], [0.0002, 0.2883, 0.1459], [-0.0061, 0.1803, 0.0475], [-0.1204, 0.0857, 0.0811], [-0.1037, 0.0142, 0.2071], [-0.0979, -0.111, 0.1524], [-0.0828, -0.2204, 0.1991], [-0.1179, -0.0539, 0.0101], [-0.0093, -0.0832, -0.087], [0.106, -0.1535, -0.0657], [0.1893, -0.159, -0.1808], [0.1359, -0.0927, -0.2873], [-0.0163, -0.0241, -0.2488], [0.0885, 0.1262, 0.0477], [-0.0201, 0.2229, -0.0519], [-0.2162, 0.137, 0.0729], [-0.1033, 0.0458, 0.3027], [-0.2161, -0.0802, -0.0293], [0.1281, -0.2017, 0.0284], [0.284, -0.2105, -0.1845], [0.1769, -0.0811, -0.3862]]}

Bonds of each atom but hydrogen, with their lengths:
N1: C2 0.1155
C2: N1 0.1155, C3 0.1462
C3: C2 0.1462, C4 0.1521, H14 0.1090, H15 0.1090
C4: C3 0.1521, N5 0.1458, C8 0.1566, H16 0.1090
N5: C4 0.1458, C6 0.1368, H17 0.1007
C6: N5 0.1368, O7 0.1199, C8 0.1546
O7: C6 0.1199
C8: C4 0.1566, C6 0.1546, C9 0.1486, H18 0.1090
C9: C8 0.1486, C10 0.1367, S13 0.1724
C10: C9 0.1367, C11 0.1422, H19 0.1080
C11: C10 0.1422, C12 0.1363, H20 0.1079
C12: C11 0.1363, S13 0.1713, H21 0.1077
S13: C9 0.1724, C12 0.1713

Double bond: C6=O7
Triple bond: N1#C2
Aromatic bonds: C9:C10, C9:S13, C10:C11, C11:C12, C12:S13

SMILES: N#CC[C@@H]1NC(=O)[C@@H]1c1cccs1